Conformers (calculated, gas phase, atoms numbered as in the SMILES, hydrogens last, machine-learned potential, ±0.1 kcal/mol):

**Cl[C@@H]1N[C@@H]1C1CCC1**

| conformer | shape | ΔE (kcal/mol) |
| --- | --- | --- |
| 1 | N3-C4-C5-C6 -159° | 0.00 |
| 2 | N3-C4-C5-C6 92° | 0.30 |
| 3 | N3-C4-C5-C6 91° | 1.22 |
| 4 | N3-C4-C5-C6 -18° | 1.38 |
| 5 | N3-C4-C5-C6 -9° | 2.54 |

**ClC[C@@H]1N[C@@H]1C1CC1**

| conformer | shape | ΔE (kcal/mol) |
| --- | --- | --- |
| 1 | Cl1-C2-C3-N4 155°; N4-C5-C6-C7 -5° | 0.00 |
| 2 | Cl1-C2-C3-N4 -84°; N4-C5-C6-C7 -7° | 0.57 |
| 3 | Cl1-C2-C3-N4 153°; N4-C5-C6-C7 113° | 1.32 |
| 4 | Cl1-C2-C3-N4 -86°; N4-C5-C6-C7 113° | 1.78 |
| 5 | Cl1-C2-C3-N4 157°; N4-C5-C6-C7 7° | 2.93 |

**ClC[C@@H]1N[C@H]1C1CC1**

| conformer | shape | ΔE (kcal/mol) |
| --- | --- | --- |
| 1 | Cl1-C2-C3-N4 41°; N4-C5-C6-C7 -51° | 0.00 |
| 2 | Cl1-C2-C3-N4 157°; N4-C5-C6-C7 133° | 0.29 |
| 3 | Cl1-C2-C3-N4 -74°; N4-C5-C6-C7 -51° | 0.40 |
| 4 | Cl1-C2-C3-N4 159°; N4-C5-C6-C7 19° | 0.53 |
| 5 | Cl1-C2-C3-N4 -87°; N4-C5-C6-C7 130° | 1.08 |

**ClC[C@@H]1N[C@@H]1CCl**

| conformer | shape | ΔE (kcal/mol) |
| --- | --- | --- |
| 1 | Cl1-C2-C3-N4 -85°; N4-C5-C6-Cl7 -149° | 0.00 |
| 2 | Cl1-C2-C3-N4 161°; N4-C5-C6-Cl7 -161° | 0.55 |
| 3 | Cl1-C2-C3-N4 -89°; N4-C5-C6-Cl7 89° | 0.97 |
| 4 | Cl1-C2-C3-N4 -72°; N4-C5-C6-Cl7 -151° | 2.45 |
| 5 | Cl1-C2-C3-N4 1°; N4-C5-C6-Cl7 -154° | 3.07 |

**ClC[C@@H]1N[C@H]1CCl**

| conformer | shape | ΔE (kcal/mol) |
| --- | --- | --- |
| 1 | Cl1-C2-C3-N4 151°; N4-C5-C6-Cl7 39° | 0.00 |
| 2 | Cl1-C2-C3-N4 -75°; N4-C5-C6-Cl7 154° | 0.64 |
| 3 | Cl1-C2-C3-N4 156°; N4-C5-C6-Cl7 158° | 1.28 |
| 4 | Cl1-C2-C3-N4 -86°; N4-C5-C6-Cl7 -75° | 1.31 |
| 5 | Cl1-C2-C3-N4 45°; N4-C5-C6-Cl7 157° | 2.91 |

**ClC[C@@H]1N[C@@H]1Oc1ccccc1**

| conformer | shape | ΔE (kcal/mol) |
| --- | --- | --- |
| 1 | Cl1-C2-C3-N4 -86°; N4-C5-O6-C7 86°; C5-O6-C7-C8 167° | 0.00 |
| 2 | Cl1-C2-C3-N4 166°; N4-C5-O6-C7 -165°; C5-O6-C7-C8 -168° | 0.07 |
| 3 | Cl1-C2-C3-N4 162°; N4-C5-O6-C7 82°; C5-O6-C7-C8 -12° | 0.68 |
| 4 | Cl1-C2-C3-N4 -74°; N4-C5-O6-C7 82°; C5-O6-C7-C8 -13° | 0.68 |
| 5 | Cl1-C2-C3-N4 168°; N4-C5-O6-C7 -168°; C5-O6-C7-C8 -166° | 1.08 |